# Geometry, computed (isolated molecules, Å, at the energy minimum)

53
C19H30N2O2
H -2.026 -5.009 -0.929
H 0.269 3.567 0.724
C 3.791 3.916 2.240
C -3.014 -4.562 -0.984
C -2.733 -2.213 -4.019
C -2.176 -0.903 -1.944
H -2.456 -2.381 -5.060
C -0.189 -1.234 -0.876
H 0.602 -1.283 -1.629
H 4.601 3.671 1.548
H -0.783 -1.556 -3.430
H -4.166 -2.993 -1.804
H 4.836 1.291 2.581
H 3.250 -0.577 1.509
C 3.005 2.654 2.590
H -0.408 -0.826 1.202
N -0.930 -2.501 -0.841
H 2.408 2.543 0.563
H -5.033 -4.723 -0.403
C -2.660 -3.515 -3.231
C -4.037 -5.144 -0.359
H -3.284 -4.284 -3.690
H -1.822 -0.236 -3.948
H -3.907 -6.055 0.209
H 0.809 5.639 1.699
C 1.916 2.425 1.536
C 1.560 0.941 1.616
H -2.862 -1.900 -0.186
C 0.404 -0.843 0.457
H 0.085 3.140 2.418
C 0.810 3.464 1.668
H 4.254 4.327 3.138
C -3.115 -3.302 -1.788
H 0.433 1.096 -0.064
H 1.122 -1.608 0.763
H -0.841 -2.927 0.072
O 3.121 0.348 3.433
H 2.876 4.850 0.506
H 3.231 5.968 1.799
C -1.807 -1.176 -3.396
C 2.885 0.302 2.024
H 0.835 0.768 2.428
H -3.060 -0.269 -1.884
H -1.632 -3.885 -3.232
O -1.124 -0.228 -1.257
C 1.419 4.821 2.082
C 2.861 4.965 1.592
C -2.338 -2.169 -1.110
H 2.537 2.772 3.571
H -3.763 -1.844 -4.021
N 1.084 0.433 0.341
H 1.408 4.910 3.170
C 3.754 1.335 2.605

Structure: C=C[C@@H]1CCC[C@@H]2O[C@@H](CN[C@@H]3[C@H]4CCCC[C@@H]4[C@H]4O[C@@H]34)N[C@H]12